Vibrations of Cc1ccc(C(=O)/C=C\[C@@H](O)OC(F)(F)F)cc1, C12H11F3O3, calculated (gas phase, harmonic)

Vibrational wavenumbers, cm⁻¹: 13, 19, 22, 34, 61, 83, 106, 122, 169, 206, 229, 264, 298, 340, 360, 375, 400, 413, 442, 464, 508, 523, 568, 616, 642, 646, 662, 690, 717, 728, 747, 790, 814, 839, 859, 872, 939, 942, 977, 1000, 1003, 1008, 1025, 1035, 1045, 1065, 1133, 1158, 1195, 1201, 1237, 1244, 1273, 1278, 1309, 1335, 1340, 1367, 1418, 1419, 1432, 1448, 1494, 1501, 1519, 1551, 1618, 1658, 1678, 1709, 3043, 3109, 3117, 3134, 3173, 3178, 3182, 3192, 3202, 3210, 3572
Zero-point energy: 5.846 eV
Entropy at 298.15 K (vibrations below 60 cm^-1 counted as 60): 552.0 J/(mol K)
Rotational constants (GHz): 0.827, 0.187, 0.176